Computed isomers (isolated molecules, 298.15 K)

**C8H12O4S (±0.6 kcal/mol)**

isomer,relative enthalpy (kcal/mol)
C=C/C=C(\COC)C(=O)S(C)(=O)=O,31.9
C=CCC(=O)CCC(=O)S(C)(=O)=O,9.6
CS(=O)(=O)[C@H]1C[C@H](C2CC2)C(=O)O1,0.0

**C16H19FN2O3Si (±0.3 kcal/mol)**

isomer,relative enthalpy (kcal/mol)
C[Si](C)(CCc1ccco1)O/N=C(/C=N\O)c1ccccc1F,2.2
C[Si](C)(CCc1ccco1)O/N=C(\C=N/O)c1ccccc1F,1.6
C[Si](C)(CCc1ccco1)O/N=C(/C=N/O)c1ccccc1F,0.1
C[Si](C)(CCc1ccco1)O/N=C(\C=N\O)c1ccccc1F,0.0

**C9H8N2O4 (±0.2 kcal/mol)**

isomer,relative enthalpy (kcal/mol)
O=C(O)CC(=O)O/N=C\c1ccncc1,2.4
O=C(O)CC(=O)O/N=C/c1ccncc1,0.0

**C11H11F (±0.2 kcal/mol)**

isomer,relative enthalpy (kcal/mol)
Cc1ccc(/C=C\C=C\F)cc1,2.7
Cc1ccc(/C=C\C=C/F)cc1,2.2
Cc1ccc(/C=C/C=C/F)cc1,0.6
Cc1ccc(/C=C/C=C\F)cc1,0.0

**C10H9ClN2O (±0.2 kcal/mol)**

isomer,relative enthalpy (kcal/mol)
N#Cc1ccc(/C(CCCl)=N\O)cc1,1.8
N#Cc1ccc(/C(CCCl)=N/O)cc1,0.0

**C13H22N2O4S (±0.3 kcal/mol)**

isomer,relative enthalpy (kcal/mol)
CC(=O)N[C@H]1CCC[C@H](OC2([N+](=O)[O-])CCCCC2)S1,6.5
CC(=O)N[C@H]1CCC[C@@H](OC2([N+](=O)[O-])CCCCC2)S1,0.0